# Bond lengths and angles, calculated (gas phase, atoms numbered as in the SMILES, hydrogens last)

## CN(C)C(=O)[C@H]1CNc2nc(C(N)=O)ncc2C1

bond: length (Å)
C1-N2: 1.450
N2-C3: 1.446
N2-C4: 1.361
C4=O5: 1.224
C4-C6: 1.520
C6-C7: 1.525
C7-N8: 1.451
N8-C9: 1.350
C9:N10: 1.336
N10:C11: 1.326
C11-C12: 1.520
C12-N13: 1.352
C12=O14: 1.213
C11:N15: 1.333
N15:C16: 1.342
C16:C17: 1.376
C17-C18: 1.502
C18-C6: 1.534
C17:C9: 1.412

angle: value (degrees)
C1-N2-C3: 114.8
C1-N2-C4: 118.9
C3-N2-C4: 126.0
N2-C4-O5: 122.1
N2-C4-C6: 118.0
O5-C4-C6: 119.9
C4-C6-C7: 109.5
C4-C6-C18: 110.5
C7-C6-C18: 108.7
C6-C7-N8: 109.0
C7-N8-C9: 122.3
N8-C9-N10: 117.4
N8-C9-C17: 120.6
N10-C9-C17: 122.0

## CN(C)C(=O)[C@H]1NN(CCO)[C@H](F)[C@@H]1[Si](C)(C)C

bond: length (Å)
C1-N2: 1.450
N2-C3: 1.451
N2-C4: 1.354
C4=O5: 1.224
C4-C6: 1.526
C6-N7: 1.470
N7-N8: 1.439
N8-C9: 1.453
C9-C10: 1.516
C10-O11: 1.414
N8-C12: 1.447
C12-F13: 1.393
C12-C14: 1.524
C14-Si15: 1.893
Si15-C16: 1.867
Si15-C17: 1.869
Si15-C18: 1.864
C14-C6: 1.536

angle: value (degrees)
C1-N2-C3: 116.0
C1-N2-C4: 119.1
C3-N2-C4: 124.8
N2-C4-O5: 122.8
N2-C4-C6: 116.8
O5-C4-C6: 120.3
C4-C6-N7: 109.3
C4-C6-C14: 113.2
N7-C6-C14: 104.7
C6-N7-N8: 101.3
N7-N8-C9: 111.9
N7-N8-C12: 107.7
C9-N8-C12: 115.6
N8-C9-C10: 111.7